## Bonds broken and formed, computed (isolated molecules, 298.15 K, bond dissociation enthalpies in kcal/mol, ±0.5 kcal/mol)

COCCC(=O)OC(C)C + O (water) → COO (methyl hydroperoxide) + CCC(=O)OC(C)C; broken O-C in COCCC(=O)OC(C)C 85.9, O-H in O (water) 118.6; formed O-O in COO (methyl hydroperoxide) 44.1, C-H in CCC(=O)OC(C)C 101.8; ΔH 204.5 - 145.9 = 58.6 kcal/mol

COCCC(C)OC(=O)CNC(C)=O + S (hydrogen sulfide) → CC(=O)NCC(=O)S + COCCC(C)O; broken C-O in COCCC(C)OC(=O)CNC(C)=O 101.6, S-H in S (hydrogen sulfide) 90.9; formed C-S in CC(=O)NCC(=O)S 75.4, O-H in COCCC(C)O 107.1; ΔH 192.5 - 182.5 = 10.0 kcal/mol

COCCC(C)OC(C)=O + C (methane) → CCC(CCOC)OC(C)=O + [H][H] (hydrogen); broken C-H in COCCC(C)OC(C)=O 102.9, C-H in C (methane) 104.7; formed C-C in CCC(CCOC)OC(C)=O 90.5, H-H in [H][H] (hydrogen) 104.1; ΔH 207.6 - 194.6 = 13.0 kcal/mol

COc1ccc(CC(=O)OC(C)C)cc1 + C (methane) → COc1ccc(CC(C)=O)cc1 + CC(C)O (2-propanol); broken C-O in COc1ccc(CC(=O)OC(C)C)cc1 101.5, C-H in C (methane) 104.7; formed C-C in COc1ccc(CC(C)=O)cc1 84.9, O-H in CC(C)O (2-propanol) 106.2; ΔH 206.2 - 191.1 = 15.1 kcal/mol

CSCC(=O)OC(C)C + OO (hydrogen peroxide) → CSCC(=O)OC(C)O + CO (methanol); broken C-C in CSCC(=O)OC(C)C 90.0, O-O in OO (hydrogen peroxide) 50.1; formed C-O in CSCC(=O)OC(C)O 101.8, C-O in CO (methanol) 91.8; ΔH 140.1 - 193.6 = -53.5 kcal/mol